Isomers, calculated (isolated molecules, 298.15 K, ±0.012 eV):

**C9H13Cl2NO3S**

isomer,ΔH relative to the lowest isomer listed (eV)
CS(=O)(=O)[C@H]1[C@H]2CCN[C@@H](C(=O)CCl)[C@@]12Cl,0.000
CS(=O)(=O)[C@H]1[C@H]2CCN[C@H](C(=O)CCl)[C@@]12Cl,0.214
CS(=O)(=O)[C@H]1[C@@H]2CCN[C@H](C(=O)CCl)[C@]21Cl,1.209

**C8H15ClFN3O5**

isomer,ΔH relative to the lowest isomer listed (eV)
NN[C@H]1C[C@](F)(Cl)[C@H](CO)[C@](CCO)([N+](=O)[O-])O1,0.000
NN[C@H]1C[C@@](F)(Cl)[C@H](CO)[C@](CCO)([N+](=O)[O-])O1,0.046
NN[C@H]1C[C@](F)(Cl)[C@@H](CO)[C@](CCO)([N+](=O)[O-])O1,0.244
NN[C@H]1C[C@](F)(Cl)[C@@H](CO)[C@@](CCO)([N+](=O)[O-])O1,0.270

**C6H12ClNOSi**

isomer,ΔH relative to the lowest isomer listed (eV)
C[Si](C)(C)CC(=O)/N=C\Cl,0.000
C[Si](C)(C)C[C@](O)(Cl)C#N,0.199

**C13H16**

isomer,ΔH relative to the lowest isomer listed (eV)
C=CC/C=C/CCc1ccccc1,0.000
C=CC/C=C\CCc1ccccc1,0.025